Conformers of OCC[C@@H]1C[C@@H]2[C@@H](CN[C@H]2OC(F)(F)F)[C@H]1S, calculated (gas phase, atoms numbered as in the SMILES, hydrogens last, machine-learned potential, ±0.1 kcal/mol)

conformer: shape | energy above the lowest (kcal/mol)
- 1: H18-O1-C2-C3 -178°; O1-C2-C3-C4 -177°; C2-C3-C4-C5 -64°; N9-C10-O11-C12 -94°; C10-O11-C12-F13 -68° | 0.00
- 2: H18-O1-C2-C3 -175°; O1-C2-C3-C4 -56°; C2-C3-C4-C5 -59°; N9-C10-O11-C12 -94°; C10-O11-C12-F13 177° | 0.01
- 3: H18-O1-C2-C3 175°; O1-C2-C3-C4 59°; C2-C3-C4-C5 39°; N9-C10-O11-C12 -154°; C10-O11-C12-F13 62° | 1.50
- 4: H18-O1-C2-C3 -64°; O1-C2-C3-C4 -177°; C2-C3-C4-C5 -64°; N9-C10-O11-C12 -142°; C10-O11-C12-F13 -57° | 1.60
- 5: H18-O1-C2-C3 174°; O1-C2-C3-C4 51°; C2-C3-C4-C5 -171°; N9-C10-O11-C12 -141°; C10-O11-C12-F13 -57° | 1.63